Geometry and vibrations of COc1ccc([C@@H]2C(=O)NC(=O)[C@H]2N(C)C)cc1, C13H16N2O3, computed (isolated molecules, Å, at the energy minimum):

Frequencies (harmonic, cm-1): 9, 26, 48, 88, 103, 118, 133, 158, 186, 213, 241, 245, 249, 263, 301, 340, 374, 380, 419, 421, 439, 492, 511, 538, 572, 625, 636, 642, 665, 674, 733, 741, 800, 824, 844, 867, 894, 917, 951, 972, 981, 1033, 1061, 1071, 1083, 1118, 1124, 1133, 1183, 1184, 1193, 1199, 1203, 1208, 1215, 1250, 1276, 1288, 1321, 1328, 1343, 1352, 1361, 1376, 1395, 1445, 1454, 1474, 1480, 1490, 1503, 1507, 1517, 1518, 1531, 1556, 1628, 1666, 1795, 1835, 2989, 3004, 3022, 3048, 3061, 3083, 3086, 3090, 3121, 3123, 3158, 3182, 3200, 3207, 3221, 3612
Zero-point energy: 7.597 eV
Entropy at 298.15 K (vibrations below 60 cm^-1 counted as 60): 547.2 J/(mol K)
Rotational constants (GHz): 0.788, 0.235, 0.201

34
C13H16N2O3
C -3.23 -3.92 -2.17
O -3.01 -2.54 -2.39
C -1.94 -1.98 -1.77
C -1.06 -2.67 -0.95
C 0.01 -1.99 -0.36
C 0.21 -0.63 -0.58
C 1.30 0.17 0.08
C 2.38 -0.64 0.78
O 2.99 -1.58 0.35
N 2.60 -0.06 2.02
C 1.77 1.00 2.32
O 1.84 1.68 3.32
C 0.77 1.13 1.17
N 0.54 2.48 0.69
C 1.77 3.24 0.50
C -0.40 3.22 1.53
C -0.69 0.05 -1.42
C -1.75 -0.62 -2.00
H -3.38 -4.14 -1.11
H -2.38 -4.51 -2.53
H -4.12 -4.18 -2.72
H -1.17 -3.72 -0.76
H 0.71 -2.54 0.25
H 1.81 0.76 -0.68
H 3.33 -0.38 2.64
H -0.18 0.75 1.54
H 2.46 2.69 -0.14
H 1.52 4.18 -0.01
H 2.27 3.48 1.44
H -1.33 2.66 1.61
H -0.62 4.17 1.05
H -0.01 3.42 2.53
H -0.56 1.11 -1.59
H -2.45 -0.10 -2.65